Geometry and vibrations (computed, isolated molecules, Å, at the energy minimum)

c1ccc2c(c1)ccc1cnnnc12, C11H7N3

21
c1ccc2c(c1)ccc1cnnnc12
H 2.5455 -0.9519 -3.0990
C 1.9596 0.5873 -0.8536
N -0.7474 -1.8417 -1.5283
C -2.2754 0.0960 1.8947
H 0.2739 2.2836 2.4025
H 2.0175 2.0054 0.7224
H -2.3695 -1.3533 0.3128
H 2.9137 0.8703 -1.2766
C 1.4626 1.2077 0.2465
C -1.8049 -0.5600 0.7790
C -1.5240 1.1267 2.4843
N 0.8797 -2.1243 -3.1477
C 0.1966 0.8355 0.8115
N -0.3061 -2.4495 -2.5866
C 1.2062 -0.4592 -1.4659
C -0.3077 1.4902 1.9524
C 1.6053 -1.1682 -2.6056
H -3.2288 -0.1821 2.3203
C -0.0281 -0.8494 -0.9453
H -1.9045 1.6354 3.3586
C -0.5642 -0.1984 0.2237

Harmonic vibrations (cm^-1): 98, 113, 211, 229, 239, 378, 411, 421, 456, 492, 502, 554, 562, 620, 647, 730, 747, 750, 768, 823, 845, 858, 893, 897, 941, 961, 982, 993, 1013, 1044, 1066, 1128, 1152, 1168, 1183, 1226, 1241, 1273, 1326, 1355, 1368, 1405, 1458, 1478, 1500, 1535, 1593, 1622, 1648, 1671, 3169, 3179, 3181, 3194, 3198, 3207, 3220
Zero-point energy: 98.5 kcal/mol
Entropy at 298.15 K (vibrations below 60 cm^-1 counted as 60): 396.6 J/(mol K)
Rotational constants (GHz): 1.641, 0.574, 0.425

c1ccc2c(c1)ccc1cscc12, C12H8S

21
c1ccc2c(c1)ccc1cscc12
H 2.2786 0.5434 1.8496
C 1.5844 -1.3045 1.0889
H 2.3298 -1.8972 1.6008
H -0.3539 4.1135 0.2003
C -0.3798 -1.1811 -0.4333
C -1.3437 1.0772 -0.9295
C 0.6137 -1.9560 0.2536
C -1.2198 -1.9757 -1.1830
C 0.5686 0.8569 0.5483
C 0.4914 -3.3052 0.0002
C 1.5530 0.0410 1.2233
H 1.3144 2.7042 1.3496
C -0.4031 0.2615 -0.2840
H -2.0899 0.6262 -1.5694
C -1.3277 2.4479 -0.7587
C -0.3657 3.0412 0.0671
H 1.0992 -4.1088 0.3805
H -2.0518 -1.6797 -1.7988
C 0.5673 2.2527 0.7097
S -0.8059 -3.6200 -1.0516
H -2.0591 3.0625 -1.2637

Harmonic vibrations (cm^-1): 99, 120, 223, 236, 269, 397, 414, 443, 456, 506, 537, 558, 559, 641, 664, 695, 748, 755, 757, 775, 804, 823, 875, 883, 889, 910, 965, 978, 996, 997, 1056, 1118, 1162, 1171, 1176, 1216, 1231, 1256, 1313, 1347, 1404, 1420, 1462, 1500, 1508, 1573, 1593, 1652, 1663, 3174, 3176, 3181, 3194, 3196, 3207, 3248, 3250
Zero-point energy: 100.7 kcal/mol
Entropy at 298.15 K (vibrations below 60 cm^-1 counted as 60): 394.7 J/(mol K)
Rotational constants (GHz): 1.701, 0.529, 0.404

c1ccc2c(c1)ccc1nccnc12, C12H8N2

22
c1ccc2c(c1)ccc1nccnc12
H -1.4486 2.6872 1.3811
C 0.9410 -0.0437 -3.1793
H 1.0720 -2.2938 -0.6323
H -1.0847 -0.5946 4.5338
C 0.3437 1.0065 -2.5194
C 0.8742 -1.3778 -1.1685
H -0.8336 2.8906 -1.0117
N 0.1543 -1.5732 1.5728
C -0.7116 0.6702 1.5655
H 1.6740 -2.0648 -3.0226
C -0.0066 0.8925 -1.1598
C 0.2643 -0.3135 -0.4802
C 1.2070 -1.2432 -2.4986
H 0.1344 1.9330 -3.0378
C -0.9744 1.8781 0.8448
C -0.0991 -0.4218 0.9149
C -0.8083 -0.5258 3.4897
N -1.0657 0.6084 2.8697
H -0.0041 -2.5321 3.3818
C -0.1997 -1.6145 2.8420
H 1.2054 0.0529 -4.2227
C -0.6339 1.9794 -0.4633

Harmonic vibrations (cm^-1): 99, 115, 220, 240, 253, 407, 413, 439, 457, 502, 520, 560, 562, 610, 626, 714, 739, 740, 768, 818, 858, 869, 880, 897, 907, 980, 988, 993, 1008, 1031, 1048, 1075, 1112, 1154, 1165, 1200, 1220, 1249, 1292, 1302, 1353, 1374, 1406, 1446, 1479, 1483, 1530, 1556, 1594, 1618, 1647, 1669, 3169, 3178, 3181, 3186, 3190, 3204, 3209, 3218
Zero-point energy: 106.8 kcal/mol
Entropy at 298.15 K (vibrations below 60 cm^-1 counted as 60): 394.8 J/(mol K)
Rotational constants (GHz): 1.649, 0.577, 0.427

c1ccc2c(c1)ccc1ncoc12, C11H7NO

20
c1ccc2c(c1)ccc1ncoc12
C 0.3651 0.3356 -0.1683
H 3.6303 1.1401 0.2671
C 2.6913 0.6190 0.3873
C -2.0189 -0.0123 -0.6729
N -2.9838 0.5765 -1.4926
C -2.1116 -1.1012 0.2198
H 1.6450 1.8484 -1.0182
H 3.4803 -0.7688 1.8408
C -0.9766 -1.4543 0.8999
C 1.4203 -1.1408 1.4479
H -2.7174 2.2259 -2.8020
C 0.2623 -0.7618 0.7298
C -0.8293 0.6536 -0.8407
H 1.3559 -1.9738 2.1353
O -1.0242 1.6521 -1.7522
H -0.9993 -2.2839 1.5938
C -2.3403 1.5232 -2.0805
C 1.5902 1.0171 -0.3297
C 2.6056 -0.4673 1.2825
H -3.0450 -1.6272 0.3529

Harmonic vibrations (cm^-1): 118, 148, 238, 258, 290, 430, 434, 476, 510, 521, 573, 632, 640, 699, 707, 761, 764, 797, 828, 866, 880, 883, 933, 968, 978, 1000, 1020, 1046, 1088, 1117, 1156, 1171, 1180, 1230, 1280, 1293, 1329, 1379, 1411, 1444, 1479, 1489, 1552, 1569, 1630, 1637, 1691, 3179, 3185, 3189, 3200, 3210, 3217, 3281
Zero-point energy: 95.8 kcal/mol
Entropy at 298.15 K (vibrations below 60 cm^-1 counted as 60): 379.2 J/(mol K)
Rotational constants (GHz): 1.882, 0.694, 0.507